## Computed reaction enthalpies from bond strengths (gas phase, 298.15 K, bond dissociation enthalpies in kJ/mol, ±2 kJ/mol)

CC(=O)Nc1c[nH]c2cc(C(C)=O)ccc12 + chloromethane (CCl) → methane (C) + CC(=O)c1ccc2c(NC(=O)CCl)c[nH]c2c1: ΔH -13 kJ/mol
  broken: H-C in CC(=O)Nc1c[nH]c2cc(C(C)=O)ccc12 409, C-Cl in chloromethane (CCl) 350
  formed: H-C in methane (C) 438, C-Cl in CC(=O)c1ccc2c(NC(=O)CCl)c[nH]c2c1 334

CC=CC(=O)CC(=O)O + methane (C) → CC=CC(=O)CC(=O)OC + hydrogen ([H][H]): ΔH 96 kJ/mol
  broken: O-H in CC=CC(=O)CC(=O)O 464, C-H in methane (C) 438
  formed: O-C in CC=CC(=O)CC(=O)OC 371, H-H in hydrogen ([H][H]) 435